Computed electron affinities of radicals (isolated molecules, 298.15 K, ±2 kJ/mol)

radical,anion,electron affinity (kJ/mol)
[NH]C(=O)c1cc(F)cc(C=O)c1,[NH-]C(=O)c1cc(F)cc(C=O)c1,343
[NH]C(=O)c1cc(N)cc(C2CC2)c1,[NH-]C(=O)c1cc(N)cc(C2CC2)c1,288
[NH]c1cc(C(N)=O)cc(C2CC2)c1,[NH-]c1cc(C(N)=O)cc(C2CC2)c1,191
[NH]Cc1cc(C(=O)O)cc(C(F)(F)F)c1,[NH-]Cc1cc(C(=O)O)cc(C(F)(F)F)c1,147
NCc1cc(C([O])=O)cc(C(F)(F)F)c1,NCc1cc(C(=O)[O-])cc(C(F)(F)F)c1,383
[NH]Cc1cc(C(=O)O)cc([N+](=O)[O-])c1,[NH-]Cc1cc(C(=O)O)cc([N+](=O)[O-])c1,163
NCc1cc(C([O])=O)cc([N+](=O)[O-])c1,NCc1cc(C(=O)[O-])cc([N+](=O)[O-])c1,397
[NH]Cc1cc(C(N)=O)cc(-c2ccccc2)c1,[NH-]Cc1cc(C(N)=O)cc(-c2ccccc2)c1,140
[NH]C(=O)c1cc(CN)cc(-c2ccccc2)c1,[NH-]C(=O)c1cc(CN)cc(-c2ccccc2)c1,309
[NH]Cc1cc(Cl)cc(Br)c1,[NH-]Cc1cc(Cl)cc(Br)c1,139